**Bond strengths, calculated (gas phase, 298.15 K, ±0.5 kcal/mol)**

C=CC(NC(=O)c1ccccc1)C(N)=O:

bond: radicals formed | bond dissociation enthalpy (kcal/mol)
C-C: C=C[CH]NC(=O)c1ccccc1 + N[C]=O | 68.0
C-N: C=C[CH]C(N)=O + [NH]C(=O)c1ccccc1 | 78.1
C-H: C=C[C](NC(=O)c1ccccc1)C(N)=O + [H] | 80.2
C-C: [CH]=C + NC(=O)[CH]NC(=O)c1ccccc1 | 84.5
C-N: C=CC([NH])C(N)=O + O=[C]c1ccccc1 | 97.3
C-C: C=CC(N[C]=O)C(N)=O + [c]1ccccc1 | 101.5
C-N: C=CC([C]=O)NC(=O)c1ccccc1 + [NH2] | 101.7
N-H: C=CC([N]C(=O)c1ccccc1)C(N)=O + [H] | 106.7
C-H: C=[C]C(NC(=O)c1ccccc1)C(N)=O + [H] | 109.5
C-H: [CH]=CC(NC(=O)c1ccccc1)C(N)=O + [H] | 110.5
C-H: C=CC(NC(=O)c1[c]cccc1)C(N)=O + [H] | 110.9
C-H: C=CC(NC(=O)c1c[c]ccc1)C(N)=O + [H] | 112.6
C-H: C=CC(NC(=O)c1cc[c]cc1)C(N)=O + [H] | 112.7
N-H: C=CC(NC(=O)c1ccccc1)C([NH])=O + [H] | 114.5

CSC1CCCCC1N(C)C:

C-S: C[S] + CN(C)C1[CH]CCCC1 | 71.8
C-S: [CH3] + CN(C)C1CCCCC1[S] | 71.9
C-N: C[N]C1CCCCC1SC + [CH3] | 75.3
C-N: CSC1[CH]CCCC1 + C[N]C | 76.6
C-H: CSC1CCCC[C]1N(C)C + [H] | 90.1
C-H: [CH2]N(C)C1CCCCC1SC + [H] | 90.8
C-H: CS[C]1CCCCC1N(C)C + [H] | 91.4
C-H: [CH2]SC1CCCCC1N(C)C + [H] | 93.8
C-H: CSC1[CH]CCCC1N(C)C + [H] | 98.2
C-H: CSC1CCC[CH]C1N(C)C + [H] | 98.8
C-H: CSC1C[CH]CCC1N(C)C + [H] | 99.0
C-H: CSC1CC[CH]CC1N(C)C + [H] | 99.2

C#CCCC(C)C(C)=O:

C-C: C#C[CH2] + [CH2]C(C)C(C)=O | 80.3
C-C: C#CC[CH2] + C[CH]C(C)=O | 81.5
C-C: C#CCC[CH]C(C)=O + [CH3] | 81.6
C-C: C#CCC[CH]C + C[C]=O | 82.7
C-C: C#CCCC(C)[C]=O + [CH3] | 84.7
C-H: C#CCC[C](C)C(C)=O + [H] | 88.8
C-H: C#C[CH]CC(C)C(C)=O + [H] | 89.5
C-H: C#CCCC(C)C([CH2])=O + [H] | 96.2
C-H: C#CC[CH]C(C)C(C)=O + [H] | 101.2
C-H: C#CCCC([CH2])C(C)=O + [H] | 101.3
C-C: [C]#C + [CH2]CC(C)C(C)=O | 126.2
C-H: [C]#CCCC(C)C(C)=O + [H] | 132.9